Computed conformers of C[S@@](=O)[C@H]1C=C[C@H](CC(=O)O)C=C1 (isolated molecules, atoms numbered as in the SMILES, hydrogens last, ±0.1 kcal/mol):

conformer  shape                                                                       energy above the lowest (kcal/mol)
1          C1-S2-C4-C5 -57°; C6-C7-C8-C9 67°; C7-C8-C9-O10 14°; C8-C9-O11-H23 -179°    0.00
2          C1-S2-C4-C5 -59°; C6-C7-C8-C9 174°; C7-C8-C9-O10 120°; C8-C9-O11-H23 -180°  1.02
3          C1-S2-C4-C5 63°; C6-C7-C8-C9 66°; C7-C8-C9-O10 12°; C8-C9-O11-H23 -178°     1.16
4          C1-S2-C4-C5 63°; C6-C7-C8-C9 169°; C7-C8-C9-O10 -15°; C8-C9-O11-H23 178°    1.43
5          C1-S2-C4-C5 -58°; C6-C7-C8-C9 -63°; C7-C8-C9-O10 83°; C8-C9-O11-H23 178°    1.83